Conformers of OC[C@H](CC1CCC1)c1ccccc1, calculated (gas phase, atoms numbered as in the SMILES, hydrogens last, ±0.4 kJ/mol)

{"conformer": "1", "shape": "H15-O1-C2-C3 -56°; O1-C2-C3-C4 -177°; C2-C3-C4-C5 173°; C3-C4-C5-C6 -178°; C2-C3-C9-C10 -115°", "delta_e_kj_per_mol": 0.00}
{"conformer": "2", "shape": "H15-O1-C2-C3 -55°; O1-C2-C3-C4 -176°; C2-C3-C4-C5 73°; C3-C4-C5-C6 65°; C2-C3-C9-C10 -109°", "delta_e_kj_per_mol": 3.20}
{"conformer": "3", "shape": "H15-O1-C2-C3 -68°; O1-C2-C3-C4 -61°; C2-C3-C4-C5 172°; C3-C4-C5-C6 -171°; C2-C3-C9-C10 -115°", "delta_e_kj_per_mol": 3.95}
{"conformer": "4", "shape": "H15-O1-C2-C3 -56°; O1-C2-C3-C4 -177°; C2-C3-C4-C5 71°; C3-C4-C5-C6 -77°; C2-C3-C9-C10 69°", "delta_e_kj_per_mol": 5.07}
{"conformer": "5", "shape": "H15-O1-C2-C3 -179°; O1-C2-C3-C4 -63°; C2-C3-C4-C5 174°; C3-C4-C5-C6 -74°; C2-C3-C9-C10 65°", "delta_e_kj_per_mol": 7.70}